## Computed vibrations (isolated molecules, harmonic)

### O=C[C@@H]1[C@H](C(=O)O)CCCN1CN[C@@H](CCO)[C@@]1(F)CCNC1, C15H26FN3O4

Harmonic vibrations (cm^-1): 17, 37, 44, 58, 64, 70, 85, 100, 124, 127, 142, 150, 174, 193, 206, 212, 220, 230, 254, 263, 310, 331, 342, 369, 389, 402, 420, 459, 465, 482, 501, 528, 538, 579, 581, 597, 621, 654, 677, 685, 722, 738, 790, 807, 816, 858, 863, 866, 875, 893, 912, 935, 936, 951, 968, 973, 995, 1008, 1035, 1040, 1046, 1054, 1065, 1076, 1100, 1105, 1108, 1142, 1144, 1159, 1175, 1183, 1188, 1191, 1207, 1215, 1231, 1238, 1241, 1256, 1272, 1277, 1297, 1312, 1314, 1329, 1329, 1335, 1349, 1354, 1366, 1368, 1377, 1387, 1389, 1394, 1396, 1399, 1405, 1414, 1431, 1439, 1477, 1480, 1487, 1490, 1495, 1496, 1506, 1509, 1516, 1519, 1522, 1772, 1776, 2954, 2963, 3015, 3016, 3019, 3026, 3032, 3035, 3046, 3047, 3054, 3057, 3057, 3069, 3080, 3082, 3084, 3099, 3108, 3113, 3128, 3131, 3519, 3581, 3720, 3762
Zero-point energy: 265.3 kcal/mol
Entropy at 298.15 K (vibrations below 60 cm^-1 counted as 60): 662.4 J/(mol K)
Rotational constants (GHz): 0.449, 0.153, 0.134

### O=C[C@@H]1[C@@H]2COCS[C@H]2N[C@@H]1C(=O)OC1CCCCC1, C14H21NO4S

Harmonic vibrations (cm^-1): 27, 34, 39, 78, 80, 104, 115, 134, 163, 180, 197, 223, 233, 244, 301, 328, 339, 345, 357, 377, 397, 443, 452, 462, 479, 498, 566, 596, 612, 642, 722, 749, 802, 804, 816, 836, 850, 861, 897, 908, 916, 926, 939, 941, 951, 972, 982, 1007, 1025, 1044, 1054, 1072, 1074, 1096, 1107, 1114, 1131, 1134, 1173, 1185, 1188, 1203, 1226, 1244, 1256, 1281, 1284, 1290, 1291, 1297, 1306, 1319, 1338, 1340, 1344, 1350, 1358, 1372, 1386, 1387, 1388, 1397, 1404, 1416, 1418, 1422, 1472, 1476, 1487, 1492, 1495, 1500, 1506, 1514, 1775, 1795, 2926, 2978, 2986, 3008, 3020, 3024, 3026, 3028, 3032, 3033, 3065, 3068, 3080, 3083, 3087, 3087, 3093, 3104, 3109, 3144, 3526
Zero-point energy: 218.2 kcal/mol
Entropy at 298.15 K (vibrations below 60 cm^-1 counted as 60): 579.6 J/(mol K)
Rotational constants (GHz): 0.946, 0.139, 0.133